**Reaction thermochemistry, calculated (gas phase, 298.15 K, from a machine-learned potential, ±0.6 kcal/mol)**

| reaction | type | ΔH (kcal/mol) | ΔG (kcal/mol) |
| --- | --- | --- | --- |
| C#CCCOC(C)=N + C -> C#CCC + COC(C)=N | exchange of groups with methane | 4.8 | 2.7 |
| C#CCCOC(C)=N + ClCl -> C#CCC(Cl)OC(C)=N + Cl | chlorination of a saturated carbon | -29.0 | -28.4 |
| C#CCOC(=N)CSC + OO -> C#CCOC(=N)CS(C)=O + O | oxidation of the sulfur atom with hydrogen peroxide | -51.2 | -49.5 |
| C#CCOC(=N)CSC + ClCl -> C#CCOC(=N)C(Cl)SC + Cl | chlorination of a saturated carbon | -25.7 | -25.1 |
| C=CCC(=N)OCC#N + C=CC=C -> N#CCOC(=N)CC1CC=CCC1 | Diels-Alder reaction with 1,3-butadiene | -40.0 | -24.9 |
| C=CCC(=N)OCC#N + Br -> CC(Br)CC(=N)OCC#N | addition of hydrogen bromide to the C=C bond | -18.9 | -7.7 |
| C=CCCC(=N)OC + ClCl -> C=CC(Cl)CC(=N)OC + Cl | chlorination of a saturated carbon | -30.1 | -29.5 |
| C=CCCC(=N)OC + Br -> COC(=N)CCC(C)Br | addition of hydrogen bromide to the C=C bond | -20.9 | -9.5 |
| C=CCCOC(C)=N + C -> C=CC + CCOC(C)=N | exchange of groups with methane | 1.9 | 0.1 |
| C=CCCOC(C)=N + O -> CC(=N)OCCCCO | addition of water to the C=C bond | -8.1 | 4.3 |
| C=CCOC(=N)CBr + Br -> N=C(CBr)OCCCBr | addition of hydrogen bromide to the C=C bond | -18.4 | -7.2 |
| C=CCOC(=N)CBr + Cl -> N=C(CBr)OCCCCl | addition of hydrogen chloride to the C=C bond | -16.3 | -5.2 |